Geometry (calculated, gas phase, Å, at the energy minimum):

27
C8H17NO
H -2.43 -1.19 -1.82
H -1.83 -1.30 2.38
H -3.02 -1.88 0.28
H 3.44 2.76 0.36
O 1.96 1.41 0.64
H -0.16 1.43 -0.82
C 2.93 1.99 -0.21
C -0.41 -0.56 -1.62
C 0.57 -0.38 1.25
H 1.20 -0.34 2.14
C -1.84 -0.68 -1.06
H 0.11 -1.52 -1.49
H 2.48 2.44 -1.10
N -0.72 0.28 1.45
H -0.69 0.90 2.24
C 0.47 0.58 -1.10
H -0.50 -0.43 -2.70
C 1.34 0.25 0.11
C -1.86 -0.61 1.52
C -2.02 -1.45 0.25
H -2.75 0.01 1.64
H -2.26 0.32 -0.96
H -1.33 -2.29 0.26
H 1.12 0.91 -1.91
H 2.14 -0.45 -0.20
H 0.40 -1.43 1.02
H 3.66 1.24 -0.53
SMILES: CO[C@@H]1CCCCCNC1

20
C8H6F3NO2
C 1.54 -1.57 -1.30
F -1.59 1.80 3.55
H -1.35 -0.90 1.00
O 0.26 -1.18 -0.98
H 1.40 1.24 -1.50
C 0.67 1.20 -0.71
C -2.14 1.31 2.44
N -0.56 2.38 0.99
C 1.49 -2.87 -2.04
H 0.95 -2.74 -2.98
C 0.32 2.35 -0.01
F -2.65 0.11 2.73
C 0.06 0.01 -0.33
H 2.51 -3.20 -2.24
H 0.78 3.30 -0.26
O 2.51 -0.95 -1.01
H 0.96 -3.62 -1.45
C -0.87 0.01 0.70
F -3.16 2.11 2.11
C -1.13 1.22 1.31
SMILES: CC(=O)Oc1ccnc(C(F)(F)F)c1

15
C4H7N3O
H 0.43 2.45 -1.46
C 1.06 0.74 0.60
N 0.91 -0.41 1.35
H 0.25 1.05 -2.52
N -0.35 -2.45 1.18
C 0.21 0.59 -0.46
H -1.07 -2.84 0.60
H -1.93 0.96 -1.54
C -0.02 -1.18 0.72
O -1.48 1.80 -1.67
C -0.09 1.51 -1.59
H 1.72 1.54 0.88
H 1.47 -0.69 2.14
N -0.47 -0.61 -0.36
H -0.64 -2.46 2.15
SMILES: Nc1nc(CO)c[nH]1

27
C8H11FN2O4S
N -0.96 -1.90 -1.41
H -0.54 -4.41 0.53
H 0.09 4.86 2.18
H 1.38 0.49 -1.86
O -0.96 2.57 1.36
C 0.34 -3.86 0.19
C -1.01 1.54 -1.25
C -0.94 -1.90 0.02
C -0.13 0.73 -0.38
C -0.00 -1.12 -2.11
S -1.14 -0.25 0.79
H -1.82 -2.45 0.36
N -1.67 2.09 -2.02
O 1.19 3.15 1.74
H -0.49 -0.61 -2.94
C 0.77 -0.15 -1.23
H 0.46 -3.99 -0.88
H -1.89 -1.86 -1.79
C 0.22 2.46 1.17
H 1.42 -0.71 -0.56
C 0.72 4.13 2.68
H 1.62 4.60 3.06
O 0.78 1.58 0.32
H 0.16 3.65 3.47
H 1.22 -4.23 0.71
F 0.96 -1.95 -2.69
O 0.23 -2.48 0.53
SMILES: COC(=O)O[C@@]1(C#N)C[C@@H](F)N[C@@H](OC)S1

27
C8H11FN2O4S
O -0.18 0.89 -1.51
C -0.71 -1.99 0.94
H -2.71 3.46 -2.79
C -2.40 2.69 -3.49
C 3.57 -0.62 2.43
C -1.37 1.44 -1.84
H -1.99 -0.81 -0.29
O 2.76 -1.60 1.80
H 4.51 -1.10 2.65
N 0.64 -2.27 1.32
C -0.93 -1.06 -0.25
H -1.19 -2.94 0.72
S 1.67 -0.16 -0.12
H 3.10 -0.28 3.35
F -1.34 -1.43 2.03
C -0.48 1.15 0.84
H 1.08 -0.47 2.21
C 1.50 -1.14 1.46
H 3.74 0.23 1.77
N -0.68 1.86 1.73
H -2.12 3.12 -4.44
O -2.37 1.38 -1.19
O -1.21 2.04 -3.01
C -0.11 0.23 -0.24
H -0.65 -1.59 -1.16
H 1.07 -2.97 0.72
H -3.20 1.96 -3.61
SMILES: COC(=O)O[C@@]1(C#N)C[C@H](F)N[C@@H](OC)S1

27
C8H11FN2O4S
H 0.37 0.71 2.12
C -2.57 -0.22 -0.19
H 1.40 1.78 -0.54
H -5.14 -0.52 -0.25
H 4.76 0.13 -0.95
O -1.49 0.43 0.30
H -4.36 -2.10 0.00
O 2.77 -0.18 -0.95
C -1.00 1.59 -1.72
O -3.38 -0.47 0.83
N 1.54 -0.56 1.01
N -1.37 2.34 -2.53
S 0.25 -0.76 -1.41
C -4.59 -1.14 0.45
H 1.11 -1.28 1.56
C 0.58 1.53 0.13
H 0.11 2.45 0.48
H 1.97 -1.99 -0.39
F 2.18 1.50 1.82
C 1.74 -0.92 -0.36
C 4.04 -0.44 -0.37
H -5.15 -1.26 1.37
H 4.06 -0.12 0.68
H 4.28 -1.50 -0.43
O -2.74 -0.51 -1.34
C 1.11 0.76 1.32
C -0.46 0.73 -0.65
SMILES: COC(=O)O[C@@]1(C#N)C[C@H](F)N[C@H](OC)S1